# Computed conformers (isolated molecules, atoms numbered as in the SMILES, hydrogens last, from a machine-learned potential, ±0.4 kJ/mol)

## N#CCc1ccc(N)s1

conformer,shape,relative energy (kJ/mol)
1,C2-C3-C4-C5 2°; C6-C7-N8-H14 138°,0.0
2,C2-C3-C4-C5 114°; C6-C7-N8-H14 -141°,1.7

## N#CCc1ccc(O)s1

conformer,shape,relative energy (kJ/mol)
1,C2-C3-C4-C5 115°; C6-C7-O8-H14 -3°,0.0
2,C2-C3-C4-C5 118°; C6-C7-O8-H14 -160°,1.2

## N#Cc1ccc(-c2ccc(B(O)O)s2)cc1

conformer,shape,relative energy (kJ/mol)
1,C5-C6-C7-C8 -23°; C9-C10-B11-O12 -178°; C10-B11-O12-H21 180°; C10-B11-O13-H22 0°,0.0
2,C5-C6-C7-C8 -23°; C9-C10-B11-O12 -178°; C10-B11-O12-H21 0°; C10-B11-O13-H22 -180°,0.3
3,C5-C6-C7-C8 -23°; C9-C10-B11-O12 -178°; C10-B11-O12-H21 -180°; C10-B11-O13-H22 -179°,8.3

## N#Cc1ccc(-c2ccc(C3CC3)s2)cc1

conformer,shape,relative energy (kJ/mol)
1,C5-C6-C7-C8 -24°; C9-C10-C11-C12 -38°,0.0
2,C5-C6-C7-C8 22°; C9-C10-C11-C12 44°,1.0

## N#Cc1ccc(-c2ccc(CN)s2)cc1

conformer,shape,relative energy (kJ/mol)
1,C5-C6-C7-C8 154°; C9-C10-C11-N12 103°; C10-C11-N12-H22 62°,0.0
2,C5-C6-C7-C8 -22°; C9-C10-C11-N12 23°; C10-C11-N12-H22 69°,1.7

## N#Cc1ccc(-c2ccc(CO)s2)cc1

conformer,shape,relative energy (kJ/mol)
1,C5-C6-C7-C8 -155°; C9-C10-C11-O12 121°; C10-C11-O12-H22 -54°,0.0
2,C5-C6-C7-C8 25°; C9-C10-C11-O12 90°; C10-C11-O12-H22 55°,3.5
3,C5-C6-C7-C8 24°; C9-C10-C11-O12 9°; C10-C11-O12-H22 -174°,7.3